## Conformers, computed (gas phase, atoms numbered as in the SMILES, hydrogens last, ±0.1 kcal/mol)

### CCc1cnc2c(n1)[C@H](C/C=N\O)C[C@H]2[C@H](N)OC1CSC1

conformer: shape | ΔE (kcal/mol)
1: C1-C2-C3-C4 -112°; C7-C9-C10-C11 -179°; C9-C10-C11-N12 -64°; C11-N12-O13-H33 173°; C14-C15-C16-N17 -175° | 0.00
2: C1-C2-C3-C4 -109°; C7-C9-C10-C11 71°; C9-C10-C11-N12 166°; C11-N12-O13-H33 -179°; C14-C15-C16-N17 -175° | 0.46
3: C1-C2-C3-C4 172°; C7-C9-C10-C11 180°; C9-C10-C11-N12 104°; C11-N12-O13-H33 178°; C14-C15-C16-N17 -173°; hydrogen bond N17-H···N5 2.27 Å | 1.30
4: C1-C2-C3-C4 -174°; C7-C9-C10-C11 68°; C9-C10-C11-N12 83°; C11-N12-O13-H33 179°; C14-C15-C16-N17 -177°; hydrogen bond N17-H···N5 2.26 Å | 2.98
5: C1-C2-C3-C4 -109°; C7-C9-C10-C11 65°; C9-C10-C11-N12 -180°; C11-N12-O13-H33 180°; C14-C15-C16-N17 52° | 3.56

### CCc1cnc2c(n1)CCNC2

conformer: shape; ΔE (kcal/mol)
1: C1-C2-C3-C4 104°; 0.00
2: C1-C2-C3-C4 111°; 0.26

### CCc1cncc([C@H](CCl)NOCN)c1/C=N/OCCO

conformer: shape | ΔE (kcal/mol)
1: C1-C2-C3-C4 -105°; C6-C7-C8-C9 -120°; C7-C8-C9-Cl10 171°; C7-C8-N11-O12 -77°; C8-N11-O12-C13 135° | 0.00
2: C1-C2-C3-C4 104°; C6-C7-C8-C9 65°; C7-C8-C9-Cl10 61°; C7-C8-N11-O12 -67°; C8-N11-O12-C13 -134°; hydrogen bond O21-H···N17 2.12 Å | 0.82
3: C1-C2-C3-C4 -92°; C6-C7-C8-C9 -67°; C7-C8-C9-Cl10 -69°; C7-C8-N11-O12 -55°; C8-N11-O12-C13 -158°; hydrogen bond N11-H···N17 2.22 Å | 1.86
4: C1-C2-C3-C4 93°; C6-C7-C8-C9 -125°; C7-C8-C9-Cl10 159°; C7-C8-N11-O12 -65°; C8-N11-O12-C13 -124°; hydrogen bond N11-H···N17 2.14 Å | 2.14
5: C1-C2-C3-C4 -106°; C6-C7-C8-C9 35°; C7-C8-C9-Cl10 167°; C7-C8-N11-O12 56°; C8-N11-O12-C13 130° | 4.17

### CCc1cncc([C@H](CCl)NOCN)c1/C=N\OCCO

1: C1-C2-C3-C4 -3°; C6-C7-C8-C9 30°; C7-C8-C9-Cl10 62°; C7-C8-N11-O12 73°; C8-N11-O12-C13 -134°; hydrogen bond N14-H···O18 2.15 Å; hydrogen bond O21-H···N17 2.09 Å | 0.00
2: C1-C2-C3-C4 -100°; C6-C7-C8-C9 -114°; C7-C8-C9-Cl10 64°; C7-C8-N11-O12 -166°; C8-N11-O12-C13 -131° | 0.28
3: C1-C2-C3-C4 -99°; C6-C7-C8-C9 62°; C7-C8-C9-Cl10 66°; C7-C8-N11-O12 -171°; C8-N11-O12-C13 121°; hydrogen bond O21-H···N17 2.09 Å | 0.29
4: C1-C2-C3-C4 -97°; C6-C7-C8-C9 32°; C7-C8-C9-Cl10 65°; C7-C8-N11-O12 -156°; C8-N11-O12-C13 -133°; hydrogen bond N11-H···O18 2.20 Å; hydrogen bond O21-H···N17 2.13 Å | 0.66
5: C1-C2-C3-C4 -2°; C6-C7-C8-C9 -114°; C7-C8-C9-Cl10 66°; C7-C8-N11-O12 -166°; C8-N11-O12-C13 -130° | 4.80